Enthalpies of isomers (computed, isolated molecules, 298.15 K, ±2 kJ/mol)

C13H11F:

isomer	enthalpy above the lowest of these (kJ/mol)
Cc1ccc(-c2cccc(F)c2)cc1	0.0
Fc1cccc2ccc(C3CC3)cc12	74.9
C#C/C=C(/c1ccc(F)cc1)C1CC1	315.5

C8H9NO3:

isomer	enthalpy above the lowest of these (kJ/mol)
CC#C[C@H]1NC(=O)[C@H]1CC(=O)O	0.0
CO[C@H]1NC(=O)[C@@H]1c1ccco1	12.5

C5H10O4S2:

isomer	enthalpy above the lowest of these (kJ/mol)
CC(=O)O[C@H](CS)S(C)(=O)=O	0.0
CSCC(=O)OCS(C)(=O)=O	23.0
CS(=O)(=O)CC(=O)C[C@H](O)S	34.8
CSCC(=O)[C@H](O)S(C)(=O)=O	47.7
C=CS(=O)(=O)CCS(C)(=O)=O	121.8